Calculated forces (kcal/mol/Å, ±0.2) and positions (Å), a distorted molecule. Atoms in the order of the SMILES, hydrogens last

**C[S@](=O)[C@H]1CCOC1=O**

Energy above the relaxed shape: 7.4 kcal/mol

atom Fx Fy Fz x y z
C1 -0.2 -0.5 -0.5 1.446 1.823 1.043
S2 0.8 0.3 -0.3 -0.193 1.412 0.449
O3 -0.6 0.1 0.5 -1.131 1.578 1.580
C4 5.1 1.1 10.2 0.110 -0.396 0.318
C5 7.8 14.5 18.4 -1.207 -1.108 0.066
C6 -54.2 -104.9 -51.4 -1.233 -1.021 -1.416
O7 11.9 13.1 9.2 0.087 -1.107 -1.913
C8 10.8 1.8 -1.1 0.913 -0.669 -0.940
O9 1.2 -0.5 1.3 2.088 -0.514 -1.105
H10 0.0 0.0 0.2 2.184 1.461 0.328
H11 0.1 0.0 0.2 1.575 1.355 2.017
H12 0.0 0.3 0.0 1.489 2.905 1.133
H13 1.1 0.8 -0.4 0.641 -0.703 1.216
H14 1.0 0.2 0.7 -2.051 -0.607 0.536
H15 -0.1 -0.5 -4.8 -1.150 -2.126 0.447
H16 19.9 46.4 21.5 -1.760 -1.987 -1.874
H17 -4.6 27.8 -3.6 -1.763 -0.212 -1.845